**Computed reaction enthalpies from bond strengths (isolated molecules, 298.15 K, bond dissociation enthalpies in kcal/mol, ±0.6 kcal/mol)**

O=C(CCl)C(=O)Cc1ccncc1 + hydrogen peroxide, OO -> O=C(O)Cc1ccncc1 + O=C(O)CCl
Broken: C-C in O=C(CCl)C(=O)Cc1ccncc1 73.2, O-O in hydrogen peroxide, OO 50.1
Formed: C-O in O=C(O)Cc1ccncc1 108.9, C-O in O=C(O)CCl 107.3
ΔH = 123.3 - 216.2 = -92.9 kcal/mol

O=C(COc1ccccc1)C(=O)COC(F)(F)F + ammonia, N -> NC(=O)COc1ccccc1 + O=CCOC(F)(F)F
Broken: C-C in O=C(COc1ccccc1)C(=O)COC(F)(F)F 72.4, N-H in ammonia, N 107.2
Formed: C-N in NC(=O)COc1ccccc1 101.6, C-H in O=CCOC(F)(F)F 90.5
ΔH = 179.6 - 192.1 = -12.5 kcal/mol